**Isomers of C16H18N4O2S (computed, gas phase, 298.15 K, machine-learned potential, ±0.04 eV)**

| isomer | relative enthalpy (eV) |
| --- | --- |
| CC(=O)N[C@H](O)CN(c1ncc(C)[nH]1)c1cccc2ccsc12 | 0.000 |
| O=C(CCN(c1cnc(O)nc1)[C@H]1CCSC1)c1ccccn1 | 1.340 |
| NC(=O)c1ccnnc1O[C@H]1NCC[C@H]1CSc1ccccc1 | 1.497 |
| CC(=O)[C@H]1CSC[C@H]1C#CNC(=O)N[C@H]1CCc2nccnc21 | 2.122 |
| O/C(=C\c1cccc(OCN2CC[C@H]3NC[C@H]32)c1)c1ncsn1 | 2.854 |
| CC(=O)[C@]1(/N=N/c2nccs2)CCCCc2cccc(NO)c21 | 3.975 |
| CN(C)c1cccc2c1[C@H](/N=C/c1cc([N+](=O)[O-])ns1)CCC2 | 4.613 |